Effects of one substituent (calculated, gas phase, 298.15 K, machine-learned potential, ±2 kJ/mol)

**Bond dissociation enthalpy**

substituent: molecule; product; bond dissociation enthalpy (kJ/mol)
- acetoxy: CC(=O)OCN(C)C(=O)CC1CC1; CC(=O)OCN(C)[C]=O + [CH2]C1CC1; 347
- methoxycarbonyl: COC(=O)CN(C)C(=O)CC1CC1; COC(=O)CN(C)[C]=O + [CH2]C1CC1; 350
- ethyl: CCCN(C)C(=O)CC1CC1; CCCN(C)[C]=O + [CH2]C1CC1; 342
- trifluoromethyl: CN(CC(F)(F)F)C(=O)CC1CC1; CN([C]=O)CC(F)(F)F + [CH2]C1CC1; 349
- phenyl: CN(Cc1ccccc1)C(=O)CC1CC1; CN([C]=O)Cc1ccccc1 + [CH2]C1CC1; 344
- acetyl: CC(=O)CN(C)C(=O)CC1CC1; CC(=O)CN(C)[C]=O + [CH2]C1CC1; 350
- methyl: CCN(C)C(=O)CC1CC1; CCN(C)[C]=O + [CH2]C1CC1; 342
- mercapto: CN(CS)C(=O)CC1CC1; CN([C]=O)CS + [CH2]C1CC1; 349
- ethynyl: C#CCN(C)C(=O)CC1CC1; C#CCN(C)[C]=O + [CH2]C1CC1; 344
- cyanomethyl: CN(CCC#N)C(=O)CC1CC1; CN([C]=O)CCC#N + [CH2]C1CC1; 349
- formyl: CN(CC=O)C(=O)CC1CC1; CN([C]=O)CC=O + [CH2]C1CC1; 349
- methylthio: CSCN(C)C(=O)CC1CC1; CSCN(C)[C]=O + [CH2]C1CC1; 345

substituent: molecule; product; bond dissociation enthalpy (kJ/mol)
- cyclobutyl: NCC(N)CC1CCC1; [NH2] + [CH2]C(N)CC1CCC1; 362
- fluoro: NCC(N)CF; [NH2] + [CH2]C(N)CF; 362
- acetyl: CC(=O)CC(N)CN; [CH2]C(N)CC(C)=O + [NH2]; 363
- amino: NCC(N)CN; [NH2] + [CH2]C(N)CN; 360
- carboxy: NCC(N)CC(=O)O; [NH2] + [CH2]C(N)CC(=O)O; 370
- isopropyl: CC(C)CC(N)CN; [CH2]C(N)CC(C)C + [NH2]; 362
- phenyl: NCC(N)Cc1ccccc1; [NH2] + [CH2]C(N)Cc1ccccc1; 364
- benzyl: NCC(N)CCc1ccccc1; [NH2] + [CH2]C(N)CCc1ccccc1; 365
- cyano: N#CCC(N)CN; [CH2]C(N)CC#N + [NH2]; 366
- 4-methylphenyl: Cc1ccc(CC(N)CN)cc1; [CH2]C(N)Cc1ccc(C)cc1 + [NH2]; 362
- ethynyl: C#CCC(N)CN; C#CCC([CH2])N + [NH2]; 365
- carboxymethyl: NCC(N)CCC(=O)O; [NH2] + [CH2]C(N)CCC(=O)O; 363

**Proton affinity**

substituent: molecule; product; proton affinity (kJ/mol)
- fluoro: O=C(CCl)OCF; O=C(CCl)[OH+]CF; 703
- cyano: N#CCOC(=O)CCl; N#CC[OH+]C(=O)CCl; 683
- isopropyl: CC(C)COC(=O)CCl; CC(C)C[OH+]C(=O)CCl; 757
- methyl: CCOC(=O)CCl; CC[OH+]C(=O)CCl; 746
- chloro: O=C(CCl)OCCl; O=C(CCl)[OH+]CCl; 710
- vinyl: C=CCOC(=O)CCl; C=CC[OH+]C(=O)CCl; 752
- ethyl: CCCOC(=O)CCl; CCC[OH+]C(=O)CCl; 753
- carboxy: O=C(O)COC(=O)CCl; O=C(O)C[OH+]C(=O)CCl; 746
- ethynyl: C#CCOC(=O)CCl; C#CC[OH+]C(=O)CCl; 733
- methylsulfonyl: CS(=O)(=O)COC(=O)CCl; CS(=O)(=O)C[OH+]C(=O)CCl; 721
- hydroxymethyl: O=C(CCl)OCCO; O=C(CCl)[OH+]CCO; 768
- tert-butyl: CC(C)(C)COC(=O)CCl; CC(C)(C)C[OH+]C(=O)CCl; 763